Computed conformers (gas phase, atoms numbered as in the SMILES, hydrogens last, ±0.4 kJ/mol)

CO/C=C\C(=O)OCCC(=O)O

conformer: shape | energy above the lowest (kJ/mol)
1: C1-O2-C3-C4 -172°; C3-C4-C5-O6 169°; C4-C5-O7-C8 174°; C5-O7-C8-C9 176°; O7-C8-C9-C10 64° | 0.0
2: C1-O2-C3-C4 179°; C3-C4-C5-O6 -1°; C4-C5-O7-C8 179°; C5-O7-C8-C9 79°; O7-C8-C9-C10 175° | 2.4
3: C1-O2-C3-C4 179°; C3-C4-C5-O6 -179°; C4-C5-O7-C8 180°; C5-O7-C8-C9 79°; O7-C8-C9-C10 173° | 3.8
4: C1-O2-C3-C4 -180°; C3-C4-C5-O6 179°; C4-C5-O7-C8 -178°; C5-O7-C8-C9 178°; O7-C8-C9-C10 -68° | 3.8

O=S(=O)(c1ccccn1)c1cccc2n[nH]nc12

1: O1-S2-C4-C5 122°; O1-S2-C10-C11 -6° | 0.0
2: O1-S2-C4-C5 -16°; O1-S2-C10-C11 124° | 0.1
3: O1-S2-C4-C5 -128°; O1-S2-C10-C11 3° | 0.2

NN[C@@H]1C[C@@H](CO)CCC[C@H]1Br

1: H13-N1-N2-C3 -89°; N1-N2-C3-C4 -71°; C4-C5-C6-O7 -50°; C5-C6-O7-H22 71° | 0.0
2: H13-N1-N2-C3 -86°; N1-N2-C3-C4 -72°; C4-C5-C6-O7 61°; C5-C6-O7-H22 -69° | 9.3
3: H13-N1-N2-C3 -151°; N1-N2-C3-C4 69°; C4-C5-C6-O7 65°; C5-C6-O7-H22 -176° | 11.8
4: H13-N1-N2-C3 -84°; N1-N2-C3-C4 57°; C4-C5-C6-O7 -64°; C5-C6-O7-H22 178° | 15.5
5: H13-N1-N2-C3 28°; N1-N2-C3-C4 -158°; C4-C5-C6-O7 -172°; C5-C6-O7-H22 63° | 18.4

NN[C@@H]1C[C@H](CO)CCC[C@@H]1Br

1: H13-N1-N2-C3 151°; N1-N2-C3-C4 179°; C4-C5-C6-O7 61°; C5-C6-O7-H22 64° | 0.0
2: H13-N1-N2-C3 94°; N1-N2-C3-C4 -170°; C4-C5-C6-O7 62°; C5-C6-O7-H22 68° | 11.1
3: H13-N1-N2-C3 154°; N1-N2-C3-C4 -75°; C4-C5-C6-O7 -61°; C5-C6-O7-H22 65° | 15.2
4: H13-N1-N2-C3 153°; N1-N2-C3-C4 -75°; C4-C5-C6-O7 177°; C5-C6-O7-H22 67° | 15.9
5: H13-N1-N2-C3 94°; N1-N2-C3-C4 72°; C4-C5-C6-O7 175°; C5-C6-O7-H22 65° | 18.2

CC(C)c1nccc(C(=O)O)c1/C=C/C(F)(F)c1cccc(S)c1

1: C1-C2-C4-N5 -68°; C7-C8-C9-O10 177°; C8-C9-O11-H34 180°; C8-C12-C13-C14 119°; C13-C14-C15-F16 -13° | 0.0
2: C1-C2-C4-N5 -63°; C7-C8-C9-O10 61°; C8-C9-O11-H34 180°; C8-C12-C13-C14 58°; C13-C14-C15-F16 -11° | 0.7
3: C1-C2-C4-N5 -77°; C7-C8-C9-O10 -161°; C8-C9-O11-H34 -179°; C8-C12-C13-C14 101°; C13-C14-C15-F16 9° | 3.8
4: C1-C2-C4-N5 95°; C7-C8-C9-O10 -47°; C8-C9-O11-H34 180°; C8-C12-C13-C14 -48°; C13-C14-C15-F16 -116° | 4.2
5: C1-C2-C4-N5 -26°; C7-C8-C9-O10 -162°; C8-C9-O11-H34 -179°; C8-C12-C13-C14 112°; C13-C14-C15-F16 129° | 4.9

CC(C)c1nccc(C(=O)O)c1/C=C\C(F)(F)c1cccc(S)c1

1: C1-C2-C4-N5 -48°; C7-C8-C9-O10 -170°; C8-C9-O11-H34 174°; C8-C12-C13-C14 102°; C13-C14-C15-F16 82° | 0.0
2: C1-C2-C4-N5 -31°; C7-C8-C9-O10 -166°; C8-C9-O11-H34 -178°; C8-C12-C13-C14 102°; C13-C14-C15-F16 -153° | 1.1
3: C1-C2-C4-N5 32°; C7-C8-C9-O10 -19°; C8-C9-O11-H34 -179°; C8-C12-C13-C14 -99°; C13-C14-C15-F16 153° | 4.9
4: C1-C2-C4-N5 26°; C7-C8-C9-O10 146°; C8-C9-O11-H34 179°; C8-C12-C13-C14 -74°; C13-C14-C15-F16 79° | 7.4
5: C1-C2-C4-N5 76°; C7-C8-C9-O10 16°; C8-C9-O11-H34 178°; C8-C12-C13-C14 99°; C13-C14-C15-F16 87° | 7.7